**Conformers (computed, isolated molecules, atoms numbered as in the SMILES, hydrogens last, machine-learned potential, ±0.4 kJ/mol)**

C[Si](C)(C)CO/C=C\Br

conformer,shape,relative energy (kJ/mol)
1,C1-Si2-C5-O6 64°; Si2-C5-O6-C7 -177°; C5-O6-C7-C8 -169°,0.00
2,C1-Si2-C5-O6 62°; Si2-C5-O6-C7 -96°; C5-O6-C7-C8 155°,3.58
3,C1-Si2-C5-O6 65°; Si2-C5-O6-C7 -89°; C5-O6-C7-C8 160°,3.59
4,C1-Si2-C5-O6 -175°; Si2-C5-O6-C7 -87°; C5-O6-C7-C8 165°,3.73
5,C1-Si2-C5-O6 60°; Si2-C5-O6-C7 180°; C5-O6-C7-C8 0°,12.17

C[Si](C)(C)CO/C=C/C(N)=O

conformer,shape,relative energy (kJ/mol)
1,C1-Si2-C5-O6 -180°; Si2-C5-O6-C7 -179°; C5-O6-C7-C8 0°; C7-C8-C9-N10 -180°; C8-C9-N10-H25 -172°,0.00
2,C1-Si2-C5-O6 60°; Si2-C5-O6-C7 180°; C5-O6-C7-C8 180°; C7-C8-C9-N10 -180°; C8-C9-N10-H25 -178°,6.72
3,C1-Si2-C5-O6 68°; Si2-C5-O6-C7 -91°; C5-O6-C7-C8 0°; C7-C8-C9-N10 -179°; C8-C9-N10-H25 -171°,6.76
4,C1-Si2-C5-O6 61°; Si2-C5-O6-C7 179°; C5-O6-C7-C8 1°; C7-C8-C9-N10 21°; C8-C9-N10-H25 30°,6.98
5,C1-Si2-C5-O6 62°; Si2-C5-O6-C7 -86°; C5-O6-C7-C8 173°; C7-C8-C9-N10 -180°; C8-C9-N10-H25 15°,8.58

C[Si](C)(C)CO/C=C\C(N)=O

conformer,shape,relative energy (kJ/mol)
1,C1-Si2-C5-O6 61°; Si2-C5-O6-C7 -177°; C5-O6-C7-C8 -176°; C7-C8-C9-N10 0°; C8-C9-N10-H25 2°,0.00
2,C1-Si2-C5-O6 -67°; Si2-C5-O6-C7 86°; C5-O6-C7-C8 -162°; C7-C8-C9-N10 1°; C8-C9-N10-H25 -10°,1.91

C[Si](C)(C)CO/C=C/C1CC1

conformer,shape,relative energy (kJ/mol)
1,C1-Si2-C5-O6 178°; Si2-C5-O6-C7 180°; C5-O6-C7-C8 1°; C7-C8-C9-C10 -30°,0.00
2,C1-Si2-C5-O6 -80°; Si2-C5-O6-C7 83°; C5-O6-C7-C8 4°; C7-C8-C9-C10 -146°,5.83
3,C1-Si2-C5-O6 -62°; Si2-C5-O6-C7 -90°; C5-O6-C7-C8 0°; C7-C8-C9-C10 -102°,7.55
4,C1-Si2-C5-O6 -60°; Si2-C5-O6-C7 178°; C5-O6-C7-C8 -176°; C7-C8-C9-C10 -100°,8.16
5,C1-Si2-C5-O6 -63°; Si2-C5-O6-C7 82°; C5-O6-C7-C8 -162°; C7-C8-C9-C10 144°,10.42